Relaxed molecules, calculated positions (Å). Atoms in no particular order

atom x y z
H1 0.766 0.180 -3.582
H2 1.377 -0.658 3.131
N3 -3.451 1.716 0.279
C4 -1.896 -0.499 2.267
H5 -3.816 -0.320 0.440
C6 -0.765 -0.728 3.044
H7 -2.881 -0.693 2.674
C8 2.007 0.239 0.696
H9 -0.869 -1.101 4.054
C10 1.698 -0.529 -1.687
H11 3.475 0.320 -0.772
H12 2.722 0.603 1.426
C13 -2.991 0.330 0.152
H14 -3.640 1.920 1.253
H15 2.106 -1.940 -3.355
C16 -1.770 -0.010 0.969
C17 0.498 -0.481 2.525
C18 2.446 0.049 -0.557
H19 0.797 -1.068 -1.434
C20 -0.496 0.225 0.457
C21 2.474 -1.050 -2.868
H22 -2.705 2.344 0.005
H23 -0.396 0.627 -0.544
H24 3.550 -0.963 -2.825
C25 1.679 0.212 -3.007
H26 2.218 1.146 -3.051
H27 -2.791 0.146 -0.903
C28 0.654 -0.017 1.214

Bonds of each atom but hydrogen, with their lengths:
N3: C13 1.466, H14 1.013, H22 1.013
C4: C6 1.391, H7 1.083, C16 1.393
C6: C4 1.391, H9 1.082, C17 1.388
C8: H12 1.085, C18 1.341, C28 1.471
C10: C18 1.473, H19 1.080, C21 1.506, C25 1.514
C13: N3 1.466, H5 1.089, C16 1.508, H27 1.089
C16: C4 1.393, C13 1.508, C20 1.393
C17: H2 1.082, C6 1.388, C28 1.399
C18: C8 1.341, C10 1.473, H11 1.086
C20: C16 1.393, H23 1.083, C28 1.398
C21: C10 1.506, H15 1.079, H24 1.080, C25 1.498
C25: H1 1.079, C10 1.514, C21 1.498, H26 1.079
C28: C8 1.471, C17 1.399, C20 1.398

Double bond: C8=C18
Aromatic bonds: C4:C6, C4:C16, C6:C17, C16:C20, C17:C28, C20:C28

SMILES: NCc1cccc(/C=C\C2CC2)c1

Atoms in the order of the SMILES: N3, C13, C16, C4, C6, C17, C28, C8, C18, C10, C25, C21, C20


atom x y z
H1 -2.186 -2.457 1.009
H2 -0.686 -3.409 0.967
C3 2.560 2.214 1.506
P4 -0.698 -1.760 -0.821
H5 -2.931 -0.735 -0.757
H6 -1.963 -3.731 -0.202
H7 3.153 2.339 2.408
C8 -2.210 -1.003 -1.530
H9 -1.942 -0.099 -2.076
H10 -2.667 -1.701 -2.230
C11 1.786 0.573 -0.549
H12 -1.168 -0.065 0.904
H13 1.508 2.332 1.757
C14 -0.271 -0.440 0.412
H15 1.970 -0.364 -1.074
H16 0.345 2.618 -0.895
O17 -1.454 2.036 -0.151
C18 -0.287 1.847 -0.431
C19 -1.459 -2.944 0.357
H20 2.859 2.964 0.776
H21 0.404 -0.857 1.162
H22 2.060 1.401 -1.201
S23 2.887 0.554 0.890
N24 0.388 0.686 -0.225

Bonds of each atom but hydrogen, with their lengths:
C3: H7 1.087, H13 1.088, H20 1.088, S23 1.801
P4: C8 1.834, C14 1.856, C19 1.835
C8: P4 1.834, H5 1.091, H9 1.090, H10 1.089
C11: H15 1.090, H22 1.089, S23 1.812, N24 1.439
C14: P4 1.856, H12 1.090, H21 1.092, N24 1.452
O17: C18 1.215
C18: H16 1.100, O17 1.215, N24 1.359
C19: H1 1.091, H2 1.089, P4 1.835, H6 1.089
S23: C3 1.801, C11 1.812
N24: C11 1.439, C14 1.452, C18 1.359

Double bond: O17=C18

SMILES: CSCN(C=O)CP(C)C

Atoms in the order of the SMILES: C3, S23, C11, N24, C18, O17, C14, P4, C8, C19